**Tautomers (computed, gas phase, 298.15 K, ±0.4 kcal/mol)**

tautomer A	tautomer B	ΔH (A to B) (kcal/mol)	ΔG (A to B) (kcal/mol)
N=c1ncc(C=O)c[nH]1	Nc1ncc(C=O)cn1	-15.8	-16.2
N=C1N=CC(C=O)C=N1	Nc1ncc(C=O)cn1	-39.9	-39.8
N=C1N=CC(=CO)C=N1	Nc1ncc(C=O)cn1	-35.8	-36.1
N=c1ncc(CO)c[nH]1	Nc1ncc(CO)cn1	-16.9	-16.9